Bonds broken and formed (computed, isolated molecules, 298.15 K, bond dissociation enthalpies in kcal/mol, from a machine-learned potential, ±0.6 kcal/mol)

Cc1ccc(C(C)(C)C)nn1 + OO (hydrogen peroxide) → CC(C)(C)O (tert-butanol) + Cc1ccc(O)nn1; broken C-C in Cc1ccc(C(C)(C)C)nn1 97.4, O-O in OO (hydrogen peroxide) 50.1; formed C-O in CC(C)(C)O (tert-butanol) 96.1, C-O in Cc1ccc(O)nn1 115.3; ΔH 147.5 - 211.4 = -63.9 kcal/mol

Cc1ccc(C(N)=O)nn1 + CCl (chloromethane) → CNC(=O)c1ccc(C)nn1 + Cl (hydrogen chloride); broken N-H in Cc1ccc(C(N)=O)nn1 116.8, C-Cl in CCl (chloromethane) 83.6; formed N-C in CNC(=O)c1ccc(C)nn1 99.8, H-Cl in Cl (hydrogen chloride) 103.0; ΔH 200.4 - 202.8 = -2.4 kcal/mol